Calculated bonds broken and formed (isolated molecules, 298.15 K, bond dissociation enthalpies in kcal/mol, ±0.5 kcal/mol)

CCCN=CCC(F)(F)F + hydrogen fluoride, F -> FCC(F)(F)F + C=NCCC
Broken: C-C in CCCN=CCC(F)(F)F 91.7, F-H in hydrogen fluoride, F 136.3
Formed: C-F in FCC(F)(F)F 110.3, C-H in C=NCCC 96.9
ΔH = 228.0 - 207.2 = 20.8 kcal/mol

C#CCCC(=O)C(=O)CCC + methane, C -> C#CCCC(C)=O + CCCC=O
Broken: C-C in C#CCCC(=O)C(=O)CCC 73.8, C-H in methane, C 104.7
Formed: C-C in C#CCCC(C)=O 85.0, C-H in CCCC=O 89.1
ΔH = 178.5 - 174.1 = 4.4 kcal/mol

COC(C)=NCCC(C)=O + ammonia, N -> CC(=O)CCN + COC(C)=N
Broken: C-N in COC(C)=NCCC(C)=O 81.6, N-H in ammonia, N 107.2
Formed: C-N in CC(=O)CCN 86.9, N-H in COC(C)=N 98.2
ΔH = 188.8 - 185.1 = 3.7 kcal/mol

C=CCCc1ccccc1 + bromine, BrBr -> hydrogen bromide, Br + BrC=CCCc1ccccc1
Broken: H-C in C=CCCc1ccccc1 111.1, Br-Br in bromine, BrBr 46.0
Formed: H-Br in hydrogen bromide, Br 87.2, C-Br in BrC=CCCc1ccccc1 81.2
ΔH = 157.1 - 168.4 = -11.3 kcal/mol